# Isomers (calculated, gas phase, 298.15 K)

## C7H7F3O3 (±1 kJ/mol)

isomer	enthalpy above the lowest of these (kJ/mol)
CC(=O)[C@H]1C[C@H](C(F)(F)F)OC1=O	0
CC(=O)[C@H]1C[C@@H](C(F)(F)F)OC1=O	6

## C9H9NO5S (±3 kJ/mol)

isomer	enthalpy above the lowest of these (kJ/mol)
CS(=O)(=O)c1ccc(C(N)=O)cc1C(=O)O	0
O=Cc1cccc(S(=O)(=O)NCC(=O)O)c1	75
O=CCNS(=O)(=O)c1cccc(C(=O)O)c1	77
CS(=O)(=O)CC(=O)c1cccc([N+](=O)[O-])c1	360
CC(=O)c1cc([N+](=O)[O-])cc(S(C)(=O)=O)c1	362
CS(=O)(=O)c1cccc(C(=O)C[N+](=O)[O-])c1	376

## C5H8O5 (±1.9 kJ/mol)

isomer	enthalpy above the lowest of these (kJ/mol)
COC(=O)C[C@H](O)C(=O)O	0
CC(=O)O[C@H](CO)C(=O)O	4
C[C@H](CC(=O)O)C(=O)OO	203

## C10H12OSi (±0.9 kJ/mol)

isomer	enthalpy above the lowest of these (kJ/mol)
[SiH3]c1cccc(/C=C/[C@H]2CO2)c1	0
[SiH3]c1cccc(/C=C\[C@H]2CO2)c1	7